# Computed geometry and vibrations of CC[C@]1(NC)OC[C@H](C(N)=O)N1C(F)F, C8H15F2N3O2 (isolated molecules, Å, at the energy minimum)

Harmonic vibrations (cm^-1): 22, 42, 65, 94, 116, 148, 158, 173, 187, 197, 221, 246, 282, 292, 345, 359, 380, 437, 446, 501, 520, 565, 590, 608, 614, 657, 671, 704, 745, 800, 835, 895, 955, 989, 1000, 1023, 1032, 1067, 1088, 1098, 1111, 1121, 1124, 1131, 1164, 1181, 1235, 1258, 1262, 1294, 1319, 1351, 1365, 1373, 1386, 1395, 1401, 1419, 1444, 1469, 1484, 1500, 1506, 1512, 1520, 1528, 1542, 1618, 1769, 3029, 3044, 3045, 3045, 3085, 3091, 3118, 3119, 3127, 3148, 3154, 3180, 3567, 3591, 3724
Zero-point energy: 155.8 kcal/mol
Entropy at 298.15 K (vibrations below 60 cm^-1 counted as 60): 518.8 J/(mol K)
Rotational constants (GHz): 0.761, 0.519, 0.485

30
C8H15F2N3O2
H -0.275 2.771 0.400
H -2.263 1.693 0.070
H 0.668 3.038 -1.906
H 2.237 -0.612 -1.242
H 0.284 -2.199 1.082
N -1.950 0.736 0.001
H 0.554 1.302 -2.169
C 0.797 -1.278 0.806
H 3.757 -1.284 -0.770
C -0.520 -1.240 -1.277
H 1.194 1.835 0.196
H -0.912 2.262 -1.993
H -1.272 -0.629 -1.762
F -1.092 -2.421 -0.884
H -3.831 -0.100 0.297
O -0.390 0.504 1.738
C -2.839 -0.159 0.738
H 1.668 0.356 1.943
C 0.110 2.143 -1.637
C -0.567 0.663 0.336
C 2.247 -1.635 0.518
N 0.082 -0.549 -0.228
F 0.416 -1.623 -2.207
H -2.898 0.077 1.801
C 0.770 -0.268 1.962
O 2.840 -2.376 1.278
N 2.826 -0.996 -0.526
C 0.158 1.922 -0.132
H -2.489 -1.183 0.637
H 0.689 -0.749 2.931